Calculated forces (eV/Å, ±0.009) and positions (Å), a distorted molecule. Atoms in the order of the SMILES, hydrogens last

C/C=C\COP(=O)(O)O:

Energy above the relaxed shape: 0.52 eV

{"atoms": ["C", "C", "C", "C", "O", "P", "O", "O", "O", "H", "H", "H", "H", "H", "H", "H", "H", "H"],
 "forces": [[-0.02, 0.04, -0.01], [-0.01, -0.07, 0.01], [0.02, 0.02, 0.0], [-0.15, -0.01, 0.0], [0.11, -0.22, -0.02], [-1.39, -5.14, 1.09], [1.52, 5.77, -1.22], [-0.03, -0.19, 0.13], [-0.12, -0.16, -0.02], [0.0, -0.01, 0.01], [0.02, -0.02, -0.01], [0.01, 0.01, 0.01], [0.0, 0.01, 0.0], [0.0, 0.01, -0.01], [0.02, 0.01, 0.0], [0.02, -0.01, 0.01], [-0.01, -0.01, 0.0], [0.01, -0.03, 0.03]],
 "positions": [[-1.57, -1.25, 1.35], [-1.71, 0.23, 1.5], [-1.25, 1.17, 0.67], [-0.55, 0.89, -0.61], [0.89, 1.04, -0.41], [1.82, -0.07, -1.0], [1.43, -1.59, -0.68], [1.87, 0.3, -2.53], [3.24, 0.38, -0.47], [-1.18, -1.68, 2.28], [-0.89, -1.53, 0.55], [-2.54, -1.71, 1.17], [-2.23, 0.57, 2.39], [-1.39, 2.21, 0.93], [-0.83, 1.6, -1.38], [-0.75, -0.12, -0.97], [2.1, -0.47, -3.07], [3.5, -0.13, 0.3]]}